Bonds broken and formed, computed (gas phase, 298.15 K, bond dissociation enthalpies in kcal/mol, from a machine-learned potential, ±0.4 kcal/mol)

CC(F)[N+](=O)[O-] + Br (hydrogen bromide) -> O=[N+]([O-])C(F)CBr + [H][H] (hydrogen); broken C-H in CC(F)[N+](=O)[O-] 104.0, Br-H in Br (hydrogen bromide) 87.2; formed C-Br in O=[N+]([O-])C(F)CBr 68.2, H-H in [H][H] (hydrogen) 104.1; ΔH 191.2 - 172.3 = 18.9 kcal/mol